Length of the C:C bond by substituent, calculated (gas phase):

substituent: molecule, length of the C:C bond (Å)
- tert-butyl: CC(C)(C)c1csc(F)n1, 1.361
- aminomethyl: NCc1csc(F)n1, 1.360
- dimethylamino: CN(C)c1csc(F)n1, 1.370
- hydroxymethyl: OCc1csc(F)n1, 1.358
- methoxycarbonyl: COC(=O)c1csc(F)n1, 1.362
- H: Fc1nccs1, 1.358
- phenyl: Fc1nc(-c2ccccc2)cs1, 1.366
- carbamoyl: NC(=O)c1csc(F)n1, 1.359